## Bond lengths and angles (calculated, isolated molecules, atoms numbered as in the SMILES, hydrogens last)

### COC(=O)c1cccc(OP(=O)(O)O)c1

bond: length (Å)
C1-O2: 1.432
O2-C3: 1.341
C3=O4: 1.206
C3-C5: 1.488
C5:C6: 1.393
C6:C7: 1.388
C7:C8: 1.392
C8:C9: 1.388
C9-O10: 1.393
O10-P11: 1.578
P11=O12: 1.456
P11-O13: 1.573
P11-O14: 1.578
C9:C15: 1.384
C15:C5: 1.393

angle: value (degrees)
C1-O2-C3: 114.2
O2-C3-O4: 123.4
O2-C3-C5: 112.4
O4-C3-C5: 124.2
C3-C5-C6: 118.0
C3-C5-C15: 121.6
C6-C5-C15: 120.4
C5-C6-C7: 119.8
C6-C7-C8: 120.5
C7-C8-C9: 118.6
C8-C9-O10: 120.8
C8-C9-C15: 122.0
O10-C9-C15: 117.2
C9-O10-P11: 120.6

### OCCOCOCF

bond: length (Å)
O1-C2: 1.413
C2-C3: 1.506
C3-O4: 1.425
O4-C5: 1.391
C5-O6: 1.414
O6-C7: 1.378
C7-F8: 1.381

angle: value (degrees)
O1-C2-C3: 111.7
C2-C3-O4: 106.6
C3-O4-C5: 113.4
O4-C5-O6: 112.4
C5-O6-C7: 113.1
O6-C7-F8: 110.2